**Reaction energies, calculated (isolated molecules, 298.15 K, ±0.019 to 0.04 eV)**

reaction: reaction enthalpy (eV) | ΔG (eV)
- CNCOc1ccsn1 + chlorine, ClCl -> CNC(Cl)Oc1ccsn1 + hydrogen chloride, Cl: -1.309 | -1.288
- NCCNC(=O)C(N)Br + water, O -> NC(Br)C(=O)O + NCCN: 0.449 | 0.385
- CCC(O)C(NN)C1(C)CNc2oncc21 -> CCC(=O)C(NN)C1(C)CNc2oncc21 + hydrogen, [H][H]: 0.583 | 0.194
- CSSCc1ccc(C)cc1 + chlorine, ClCl -> CSSCc1ccc(C)c(Cl)c1 + hydrogen chloride, Cl: -1.312 | -1.254
- O=C(O)c1cccc2cc(O)[nH]c12 + methylamine, CN -> CNC(=O)c1cccc2cc(O)[nH]c12 + water, O: -0.272 | -0.251
- CN=CC1CC1 + hydrogen, [H][H] -> CCCC=NC: -1.500 | -1.180
- NC1CN(C(F)(F)F)CCO1 + chlorine, ClCl -> NC1OCCN(C(F)(F)F)C1Cl + hydrogen chloride, Cl: -1.162 | -1.131
- Cc1ccc(CC(CC=O)N(C)C)cc1 + hydrogen cyanide, C#N -> Cc1ccc(CC(CC(O)C#N)N(C)C)cc1: -0.689 | -0.156
- O=C1CCC(Cl)CC1C(F)(F)F -> O=C1CCC=CC1C(F)(F)F + hydrogen chloride, Cl: 0.674 | 0.183
- O=C1NC(=O)C(C(=O)O)N1 + methanol, CO -> COC(=O)C1NC(=O)NC1=O + water, O: -0.203 | -0.183
- CC(=O)NCC(C)N + chlorine, ClCl -> CC(=O)NCC(N)CCl + hydrogen chloride, Cl: -1.252 | -1.220
- [C-]#[N+]Cc1ccc(Cl)cc1 + nitric acid, O[N+](=O)[O-] -> [C-]#[N+]Cc1ccc(Cl)cc1[N+](=O)[O-] + water, O: -1.090 | -1.013